Electron affinities of radicals (calculated, gas phase, 298.15 K, ±0.5 kcal/mol)

radical	anion	electron affinity (kcal/mol)
[NH]C1CCN(Br)C(=O)C1	[NH-]C1CCN(Br)C(=O)C1	35.8
CC(=O)[C]1CCCC1CO	CC(=O)[C-]1CCCC1CO	46.1
[CH2]C(=O)NC1CC(=O)N(C(N)=O)C1	[CH2-]C(=O)NC1CC(=O)N(C(N)=O)C1	46.9
NC1[CH]C(=O)N(Br)CC1	NC1[CH-]C(=O)N(Br)CC1	48.0
[CH2]C(=O)CC(O)(CN(C)C)OC	[CH2-]C(=O)CC(O)(CN(C)C)OC	54.5
[CH2]C(=O)C1CCCC1CO	[CH2-]C(=O)C1CCCC1CO	55.0
CC(=O)C1CCCC1C[O]	CC(=O)C1CCCC1C[O-]	55.1
COC(O)([CH]C(C)=O)CN(C)C	COC(O)([CH-]C(C)=O)CN(C)C	58.6
CC(=O)NC1[CH]C(=O)N(C(N)=O)C1	CC(=O)NC1[CH-]C(=O)N(C(N)=O)C1	61.8
[CH2]C(=O)c1ccc(C(=O)O)nc1	[CH2-]C(=O)c1ccc(C(=O)O)nc1	63.7
[O]CC(Br)[N+](=O)[O-]	O=[N+]([O-])C(Br)C[O-]	68.7
Cc1ccnc(N(C[O])Cc2ncns2)c1	Cc1ccnc(N(C[O-])Cc2ncns2)c1	69.4
CC(=O)NC1CC(=O)N(C([NH])=O)C1	CC(=O)NC1CC(=O)N(C([NH-])=O)C1	72.7
CC(=O)[N]C1CC(=O)N(C(N)=O)C1	CC(=O)[N-]C1CC(=O)N(C(N)=O)C1	76.0
CC(=O)c1ccc(C([O])=O)nc1	CC(=O)c1ccc(C(=O)[O-])nc1	87.6